Conformers, computed (isolated molecules, atoms numbered as in the SMILES, hydrogens last, machine-learned potential, ±0.4 kJ/mol):

CP(C)[C@H]1[C@@H]2[C@@H](c3ccncc3)[C@@H]21:

{"conformer": "1", "shape": "C1-P2-C4-C5 94°; C5-C6-C7-C8 -146°", "relative_energy_kj_per_mol": 0.00}
{"conformer": "2", "shape": "C1-P2-C4-C5 95°; C5-C6-C7-C8 135°", "relative_energy_kj_per_mol": 9.61}
{"conformer": "3", "shape": "C1-P2-C4-C5 -145°; C5-C6-C7-C8 -57°", "relative_energy_kj_per_mol": 16.65}

CP(C)[C@H]1[C@H]2[C@@H](P(C)C)[C@@H]12:

{"conformer": "1", "shape": "C1-P2-C4-C5 159°; C5-C6-P7-C8 135°", "relative_energy_kj_per_mol": 0.00}
{"conformer": "2", "shape": "C1-P2-C4-C5 -169°; C5-C6-P7-C8 169°", "relative_energy_kj_per_mol": 5.53}
{"conformer": "3", "shape": "C1-P2-C4-C5 -96°; C5-C6-P7-C8 170°", "relative_energy_kj_per_mol": 23.66}

CS(=O)(=O)[C@@H]1[C@@H]2[C@H](Br)[C@@H]21:

{"conformer": "1", "shape": "C1-S2-C5-C6 -28°", "relative_energy_kj_per_mol": 0.00}
{"conformer": "2", "shape": "C1-S2-C5-C6 -140°", "relative_energy_kj_per_mol": 8.39}

CS(=O)(=O)[C@@H]1[C@@H]2[C@H](C(=O)O)[C@@H]21:

{"conformer": "1", "shape": "C1-S2-C5-C6 -46°; C6-C7-C8-O9 33°; C7-C8-O10-H18 179°", "relative_energy_kj_per_mol": 0.00}
{"conformer": "2", "shape": "C1-S2-C5-C6 129°; C6-C7-C8-O9 76°; C7-C8-O10-H18 -179°", "relative_energy_kj_per_mol": 9.53}
{"conformer": "3", "shape": "C1-S2-C5-C6 102°; C6-C7-C8-O9 -167°; C7-C8-O10-H18 -19°; hydrogen bond O10-H···O4 1.82 Å", "relative_energy_kj_per_mol": 16.97}

CS(=O)(=O)[C@H]1[C@@H]2[C@@H](Oc3ccccc3)[C@@H]21:

{"conformer": "1", "shape": "C1-S2-C5-C6 82°; C6-C7-O8-C9 157°; C7-O8-C9-C10 -10°", "relative_energy_kj_per_mol": 0.00}
{"conformer": "2", "shape": "C1-S2-C5-C6 -148°; C6-C7-O8-C9 158°; C7-O8-C9-C10 171°", "relative_energy_kj_per_mol": 0.50}